**Calculated enthalpies of isomers of C7H6ClFO (isolated molecules, 298.15 K, ±0.02 eV)**

{"isomer": "O[C@@H](Cl)c1ccc(F)cc1", "enthalpy_above_the_lowest_of_these_ev": 0.000}
{"isomer": "FCOc1cccc(Cl)c1", "enthalpy_above_the_lowest_of_these_ev": 0.250}
{"isomer": "F[C@@H](Cl)Oc1ccccc1", "enthalpy_above_the_lowest_of_these_ev": 0.257}